## Conformers (calculated, isolated molecules, atoms numbered as in the SMILES, hydrogens last, machine-learned potential, ±0.1 kcal/mol)

### COC[C@@H](Cl)Cc1ccc(OC)cc1

conformer: shape | ΔE (kcal/mol)
- 1: C1-O2-C3-C4 177°; O2-C3-C4-Cl5 178°; C3-C4-C6-C7 -53°; C4-C6-C7-C8 90°; C9-C10-O11-C12 -180° | 0.00
- 2: C1-O2-C3-C4 177°; O2-C3-C4-Cl5 177°; C3-C4-C6-C7 -53°; C4-C6-C7-C8 91°; C9-C10-O11-C12 1° | 0.13
- 3: C1-O2-C3-C4 178°; O2-C3-C4-Cl5 -71°; C3-C4-C6-C7 60°; C4-C6-C7-C8 82°; C9-C10-O11-C12 0° | 0.59
- 4: C1-O2-C3-C4 -180°; O2-C3-C4-Cl5 174°; C3-C4-C6-C7 171°; C4-C6-C7-C8 99°; C9-C10-O11-C12 0° | 0.78
- 5: C1-O2-C3-C4 -180°; O2-C3-C4-Cl5 174°; C3-C4-C6-C7 172°; C4-C6-C7-C8 98°; C9-C10-O11-C12 -180° | 0.87

### COC[C@@H](Cl)Cc1cccs1

- 1: C1-O2-C3-C4 175°; O2-C3-C4-Cl5 179°; C3-C4-C6-C7 -52°; C4-C6-C7-C8 -85° | 0.00
- 2: C1-O2-C3-C4 -177°; O2-C3-C4-Cl5 -72°; C3-C4-C6-C7 59°; C4-C6-C7-C8 82° | 0.68
- 3: C1-O2-C3-C4 -179°; O2-C3-C4-Cl5 175°; C3-C4-C6-C7 172°; C4-C6-C7-C8 95° | 1.03
- 4: C1-O2-C3-C4 -79°; O2-C3-C4-Cl5 178°; C3-C4-C6-C7 170°; C4-C6-C7-C8 96° | 1.77
- 5: C1-O2-C3-C4 -177°; O2-C3-C4-Cl5 66°; C3-C4-C6-C7 65°; C4-C6-C7-C8 -108° | 1.90

### COC[C@@H](Cl)NC(C)=O

- 1: C1-O2-C3-C4 179°; O2-C3-C4-Cl5 -73°; C3-C4-N6-C7 151°; C4-N6-C7-C8 173° | 0.00
- 2: C1-O2-C3-C4 -69°; O2-C3-C4-Cl5 -177°; C3-C4-N6-C7 127°; C4-N6-C7-C8 -175° | 1.03
- 3: C1-O2-C3-C4 -178°; O2-C3-C4-Cl5 175°; C3-C4-N6-C7 148°; C4-N6-C7-C8 176° | 1.47
- 4: C1-O2-C3-C4 -179°; O2-C3-C4-Cl5 -73°; C3-C4-N6-C7 164°; C4-N6-C7-C8 -15° | 1.81
- 5: C1-O2-C3-C4 179°; O2-C3-C4-Cl5 174°; C3-C4-N6-C7 161°; C4-N6-C7-C8 -11° | 2.51

### COC[C@@H](Cl)OC(C)=O

- 1: C1-O2-C3-C4 177°; O2-C3-C4-Cl5 172°; C3-C4-O6-C7 154°; C4-O6-C7-C8 179° | 0.00
- 2: C1-O2-C3-C4 -78°; O2-C3-C4-Cl5 -178°; C3-C4-O6-C7 108°; C4-O6-C7-C8 -178° | 0.44
- 3: C1-O2-C3-C4 179°; O2-C3-C4-Cl5 67°; C3-C4-O6-C7 94°; C4-O6-C7-C8 176° | 2.18
- 4: C1-O2-C3-C4 70°; O2-C3-C4-Cl5 60°; C3-C4-O6-C7 99°; C4-O6-C7-C8 177° | 2.59
- 5: C1-O2-C3-C4 178°; O2-C3-C4-Cl5 -176°; C3-C4-O6-C7 -52°; C4-O6-C7-C8 177° | 2.79

### COC[C@@H](Cl)OC(F)(F)F

- 1: C1-O2-C3-C4 177°; O2-C3-C4-Cl5 170°; C3-C4-O6-C7 146°; C4-O6-C7-F8 178° | 0.00
- 2: C1-O2-C3-C4 100°; O2-C3-C4-Cl5 172°; C3-C4-O6-C7 147°; C4-O6-C7-F8 58° | 0.20
- 3: C1-O2-C3-C4 -79°; O2-C3-C4-Cl5 176°; C3-C4-O6-C7 143°; C4-O6-C7-F8 58° | 0.60
- 4: C1-O2-C3-C4 -178°; O2-C3-C4-Cl5 65°; C3-C4-O6-C7 143°; C4-O6-C7-F8 56° | 0.77
- 5: C1-O2-C3-C4 173°; O2-C3-C4-Cl5 169°; C3-C4-O6-C7 -45°; C4-O6-C7-F8 -166° | 2.79

### COC[C@@H](Cl)c1ccc(F)cc1

- 1: C1-O2-C3-C4 176°; O2-C3-C4-Cl5 174°; C3-C4-C6-C7 111° | 0.00
- 2: C1-O2-C3-C4 102°; O2-C3-C4-Cl5 173°; C3-C4-C6-C7 103° | 0.49
- 3: C1-O2-C3-C4 -177°; O2-C3-C4-Cl5 65°; C3-C4-C6-C7 108° | 0.51
- 4: C1-O2-C3-C4 177°; O2-C3-C4-Cl5 -66°; C3-C4-C6-C7 -71° | 1.02
- 5: C1-O2-C3-C4 -77°; O2-C3-C4-Cl5 -180°; C3-C4-C6-C7 115° | 1.02